# Bond lengths and angles, calculated (isolated molecules, atoms numbered as in the SMILES, hydrogens last)

## CCO[C@]12SCC[C@H]1C[C@@H](C(=O)[C@]13CCN[C@@H]1CC3)S2

bond,length (Å)
C1-C2,1.508
C2-O3,1.424
O3-C4,1.390
C4-S5,1.834
S5-C6,1.828
C6-C7,1.524
C7-C8,1.521
C8-C9,1.526
C9-C10,1.543
C10-C11,1.527
C11=O12,1.214
C11-C13,1.519
C13-C14,1.523
C14-C15,1.592
C15-N16,1.503
N16-C17,1.453
C17-C18,1.545
C18-C19,1.571
C10-S20,1.835
C8-C4,1.524
C17-C13,1.508
S20-C4,1.840
C19-C13,1.571

angle,value (degrees)
C1-C2-O3,107.6
C2-O3-C4,115.5
O3-C4-S5,113.9
O3-C4-C8,108.2
O3-C4-S20,112.4
S5-C4-C8,107.5
S5-C4-S20,109.8
C8-C4-S20,104.4
C4-S5-C6,93.1
S5-C6-C7,106.7
C6-C7-C8,106.2
C7-C8-C9,116.8
C7-C8-C4,106.4
C9-C8-C4,106.8

## COC(=O)OC(=O)c1ncc(P(C)C)nn1

bond,length (Å)
C1-O2,1.435
O2-C3,1.318
C3=O4,1.199
C3-O5,1.357
O5-C6,1.380
C6=O7,1.187
C6-C8,1.504
C8:N9,1.339
N9:C10,1.316
C10:C11,1.409
C11-P12,1.831
P12-C13,1.826
P12-C14,1.840
C11:N15,1.332
N15:N16,1.336
N16:C8,1.322

angle,value (degrees)
C1-O2-C3,113.6
O2-C3-O4,127.4
O2-C3-O5,107.8
O4-C3-O5,124.8
C3-O5-C6,116.9
O5-C6-O7,120.3
O5-C6-C8,115.6
O7-C6-C8,123.8
C6-C8-N9,116.3
C6-C8-N16,116.3
N9-C8-N16,127.3
C8-N9-C10,113.9
N9-C10-C11,121.8
C10-C11-P12,120.5

## CO[C@H]1CC[C@H](Cc2nncs2)[C@H](NC(C)=O)N1

bond,length (Å)
C1-O2,1.410
O2-C3,1.428
C3-C4,1.523
C4-C5,1.524
C5-C6,1.529
C6-C7,1.537
C7-C8,1.494
C8:N9,1.303
N9:N10,1.370
N10:C11,1.299
C11:S12,1.716
C6-C13,1.534
C13-N14,1.445
N14-C15,1.364
C15-C16,1.508
C15=O17,1.220
C13-N18,1.461
N18-C3,1.436
S12:C8,1.728

angle,value (degrees)
C1-O2-C3,113.5
O2-C3-C4,111.6
O2-C3-N18,108.9
C4-C3-N18,109.9
C3-C4-C5,110.5
C4-C5-C6,111.0
C5-C6-C7,111.2
C5-C6-C13,108.0
C7-C6-C13,112.6
C6-C7-C8,114.5
C7-C8-N9,123.5
C7-C8-S12,123.2
N9-C8-S12,113.3
C8-N9-N10,113.2

## CO[C@H]1CC[C@@H](Cc2nncs2)[C@H](NC(C)=O)N1

bond,length (Å)
C1-O2,1.410
O2-C3,1.426
C3-C4,1.520
C4-C5,1.520
C5-C6,1.525
C6-C7,1.532
C7-C8,1.492
C8:N9,1.301
N9:N10,1.371
N10:C11,1.298
C11:S12,1.717
C6-C13,1.528
C13-N14,1.446
N14-C15,1.362
C15-C16,1.509
C15=O17,1.218
C13-N18,1.463
N18-C3,1.438
S12:C8,1.731

angle,value (degrees)
C1-O2-C3,113.6
O2-C3-C4,112.1
O2-C3-N18,108.5
C4-C3-N18,109.9
C3-C4-C5,110.3
C4-C5-C6,110.6
C5-C6-C7,111.5
C5-C6-C13,110.0
C7-C6-C13,110.1
C6-C7-C8,112.0
C7-C8-N9,124.0
C7-C8-S12,122.6
N9-C8-S12,113.3
C8-N9-N10,113.1

## CSCNC(=O)[C@H](N)CN

bond,length (Å)
C1-S2,1.801
S2-C3,1.809
C3-N4,1.436
N4-C5,1.352
C5=O6,1.221
C5-C7,1.524
C7-N8,1.457
C7-C9,1.526
C9-N10,1.462

angle,value (degrees)
C1-S2-C3,98.8
S2-C3-N4,114.0
C3-N4-C5,122.3
N4-C5-O6,124.4
N4-C5-C7,114.5
O6-C5-C7,121.0
C5-C7-N8,112.5
C5-C7-C9,108.0
N8-C7-C9,108.9
C7-C9-N10,109.4